Geometry, calculated (isolated molecules, Å, at the energy minimum):

CP(C)(=O)c1cccc(CCO)c1, C10H15O2P

Rotational constants (GHz): 1.284, 0.389, 0.349

28
CP(C)(=O)c1cccc(CCO)c1 C10H15O2P
C -3.349 -0.414 -0.482
P -2.050 0.674 -1.093
H 4.038 -2.177 -1.080
C -2.651 2.339 -0.765
H 2.292 -2.190 -1.346
H -3.580 -0.218 0.564
C 0.575 0.143 -0.526
H -1.880 3.049 -1.059
H 0.641 0.058 -1.605
O 2.978 -2.700 0.544
C 3.078 -1.921 -0.635
H -4.243 -0.260 -1.085
H 2.125 -2.516 0.945
C 3.021 -0.424 -0.346
H 2.439 -0.057 2.286
O -1.675 0.435 -2.501
H -3.543 2.515 -1.365
C 1.706 -0.039 0.273
C -0.780 0.558 1.426
C 1.570 0.080 1.655
H -1.734 0.792 1.882
C -0.662 0.442 0.038
H 3.165 0.118 -1.283
H -2.887 2.479 0.289
H 0.250 0.466 3.305
H -3.021 -1.445 -0.593
C 0.336 0.377 2.231
H 3.840 -0.165 0.325

C=Cc1nccc(-c2ccncc2)n1, C11H9N3

Rotational constants (GHz): 1.918, 0.377, 0.319

23
C=Cc1nccc(-c2ccncc2)n1 C11H9N3
H -2.546 3.981 2.657
H -1.877 4.325 0.959
C 0.613 -1.359 -0.308
C -0.012 2.128 -1.549
C 0.389 -3.534 0.669
H -0.094 -4.212 1.359
C -0.856 1.850 0.533
N 1.365 -4.056 -0.079
C 1.971 -3.231 -0.935
C -1.571 2.383 1.700
N -0.652 2.662 -0.514
H -0.806 -1.831 1.231
H 2.183 -1.284 -1.794
C -2.025 3.635 1.777
H -1.709 1.680 2.510
H 2.768 -3.663 -1.527
C 0.437 0.815 -1.562
C -0.016 -2.208 0.599
H 0.144 2.774 -2.404
C 0.191 0.055 -0.423
N -0.465 0.574 0.621
H 0.933 0.408 -2.429
C 1.635 -1.892 -1.090

Br[C@@H](CCc1ccco1)c1ccncc1, C12H12BrNO

Rotational constants (GHz): 0.529, 0.361, 0.250

27
Br[C@@H](CCc1ccco1)c1ccncc1 C12H12BrNO
H 1.580 2.447 1.382
C -1.534 -1.105 -1.503
H -2.511 1.404 0.375
H 0.189 -1.096 1.240
H 3.166 3.247 -0.338
C -1.586 0.842 0.235
H -3.334 -3.274 0.200
C -2.761 -2.501 -0.276
H 1.551 -1.338 -0.637
C 2.787 2.234 -0.377
C -2.110 -2.418 -1.460
N 3.239 1.479 -1.385
C 2.787 0.226 -1.444
C 1.886 -0.315 -0.532
H -1.511 0.292 2.324
C -1.885 -0.492 -0.344
H -0.937 -0.673 -2.287
H -0.979 1.389 -0.486
Br 1.240 -0.166 3.265
H 3.163 -0.377 -2.260
C 1.890 1.788 0.582
H -0.627 1.761 1.936
C -0.860 0.756 1.584
C 0.419 -0.062 1.485
C 1.420 0.478 0.509
H -2.046 -3.189 -2.206
O -2.636 -1.337 0.421